Computed reaction enthalpies from bond strengths (gas phase, 298.15 K, bond dissociation enthalpies in kJ/mol, from a machine-learned potential, ±2 kJ/mol)

CC(=O)NC(C)=O + Br (hydrogen bromide) -> CC(=O)Br + CC(N)=O (acetamide): ΔH 26 kJ/mol
  broken: C-N in CC(=O)NC(C)=O 418, Br-H in Br (hydrogen bromide) 365
  formed: C-Br in CC(=O)Br 290, N-H in CC(N)=O (acetamide) 467

CC(=O)OC(=O)CC#N + F (hydrogen fluoride) -> N#CCF + CC(=O)OC=O: ΔH 81 kJ/mol
  broken: C-C in CC(=O)OC(=O)CC#N 333, F-H in F (hydrogen fluoride) 570
  formed: C-F in N#CCF 413, C-H in CC(=O)OC=O 409

CC(=O)OC(=O)CC(=O)O + [H][H] (hydrogen) -> O (water) + CC(=O)OC(=O)CC=O: ΔH 22 kJ/mol
  broken: O-C in CC(=O)OC(=O)CC(=O)O 459, H-H in [H][H] (hydrogen) 435
  formed: O-H in O (water) 496, C-H in CC(=O)OC(=O)CC=O 376

CC(=O)OC(=O)CC(C)C + ClCl (chlorine) -> CC(=O)OC(=O)CCl + CC(C)Cl: ΔH -82 kJ/mol
  broken: C-C in CC(=O)OC(=O)CC(C)C 352, Cl-Cl in ClCl (chlorine) 242
  formed: C-Cl in CC(=O)OC(=O)CCl 319, C-Cl in CC(C)Cl 357

CC(=O)OC(=O)CC(N)=O + OO (hydrogen peroxide) -> CC(=O)OC(=O)CO + NC(=O)O: ΔH -278 kJ/mol
  broken: C-C in CC(=O)OC(=O)CC(N)=O 344, O-O in OO (hydrogen peroxide) 210
  formed: C-O in CC(=O)OC(=O)CO 375, C-O in NC(=O)O 457